A relaxed molecule: calculated positions (Å); atoms in the order of the SMILES, hydrogens last

## Cc1ccc(C(=O)C(=O)P(C)C)cc1

27
Cc1ccc(C(=O)C(=O)P(C)C)cc1
C -3.01 -0.83 3.54
C -1.89 -0.47 2.61
C -1.59 -1.27 1.51
C -0.53 -0.96 0.67
C 0.24 0.17 0.91
C 1.35 0.59 0.02
O 1.94 1.65 0.16
C 1.82 -0.31 -1.13
O 1.88 -1.51 -1.00
P 2.47 0.58 -2.62
C 1.08 1.76 -2.91
C 2.08 -0.74 -3.83
C -0.06 0.99 2.01
C -1.11 0.67 2.84
H -3.51 0.07 3.92
H -2.63 -1.38 4.40
H -3.76 -1.45 3.05
H -2.19 -2.15 1.32
H -0.30 -1.61 -0.17
H 1.13 2.56 -2.17
H 0.11 1.28 -2.88
H 1.22 2.20 -3.89
H 2.69 -1.61 -3.61
H 2.33 -0.38 -4.83
H 1.03 -1.03 -3.81
H 0.54 1.87 2.18
H -1.34 1.30 3.69